# Reaction energies (computed, gas phase, 298.15 K, from a machine-learned potential, ±3 kJ/mol)

reaction	type	heat of reaction (kJ/mol)	ΔG (kJ/mol)
CC(=O)N1CCC(C(N)=O)CC1 + chlorine (ClCl) ⇌ NC(=O)C1CCN(C(=O)CCl)CC1 + hydrogen chloride (Cl)	chlorination of a saturated carbon	-104	-103
CC(=O)N1CCC(C(N)=O)CC1 + water (O) ⇌ CC(=O)N1CCC(C(=O)O)CC1 + ammonia (N)	hydrolysis of the C(=O)-N bond	2	4
CC(=O)N1CCC(C(N)=O)CC1 + methane (C) ⇌ ethane (CC) + NC(=O)C1CCN(C=O)CC1	exchange of groups with methane	27	22
CC(=O)N1CCC(C(N)=O)CC1 + chlorine (ClCl) ⇌ CC(=O)N1CCC(Cl)(C(N)=O)CC1 + hydrogen chloride (Cl)	chlorination of a saturated carbon	-134	-129